**Computed geometry (isolated molecules, Å, at the energy minimum)**

19
C6H9ClO3
C 0.547 -0.609 0.258
H 2.999 1.891 0.025
C 2.249 1.160 -0.322
O -1.385 -1.150 -1.518
H 1.362 0.876 1.587
H 0.819 -1.102 -0.674
C 1.683 0.260 0.744
H -0.224 -1.114 2.201
C -2.434 0.978 -1.249
H -1.946 1.820 -1.732
C -1.409 -0.090 -0.950
H 2.502 -0.364 1.113
H 0.901 -2.303 1.524
H -3.193 0.556 -1.895
H -0.746 -2.197 0.898
O -0.530 0.311 -0.031
O 1.942 1.107 -1.487
C 0.088 -1.618 1.286
Cl -3.224 1.587 0.221

Structure: C[C@H](CC=O)OC(=O)CCl

24
C6H4F3N5O6
C -1.137 0.556 0.529
F 1.721 -2.939 1.730
H -3.587 3.185 -3.715
O 0.198 -2.732 -1.001
N 2.735 2.171 1.463
N -1.063 0.353 -0.720
H -1.428 -2.287 0.127
C 0.381 -1.215 0.858
N -2.324 1.836 -3.585
H -1.711 1.331 1.016
C 2.224 0.250 0.751
O 1.492 -0.708 0.171
O 3.847 1.333 1.474
O -1.882 1.273 -1.392
C 0.834 -2.028 2.090
F 1.380 -1.240 3.009
F -0.216 -2.643 2.630
N 3.486 0.112 1.018
O -3.198 2.735 -2.963
C -0.363 -2.157 -0.117
O -0.460 -0.233 1.395
H -0.987 0.395 -3.059
C -1.699 1.136 -2.733
N 1.759 1.517 1.021

Structure: O=C[C@](O/C=N/O/C=N\O)(Oc1nnon1)C(F)(F)F

26
C7H17NSi
H 1.771 -0.406 2.665
H -1.538 -1.971 -1.536
H -2.625 -0.295 2.112
H 1.510 -1.500 1.236
H -1.845 -1.856 1.868
C 2.187 0.326 -0.713
C 0.326 0.392 1.149
H -2.257 1.972 0.029
C -1.954 1.216 -0.697
H 1.878 -0.683 -0.984
H -1.270 1.677 -1.409
H 0.007 1.113 1.897
H -3.200 -1.377 0.845
C -2.306 -1.011 1.353
H 2.231 1.492 1.131
C 1.455 -0.497 1.637
H -0.099 -1.044 -1.964
C -0.636 -1.504 -1.136
N 1.571 1.256 -1.665
H 1.990 1.150 -2.580
H 3.283 0.343 -0.744
Si -1.115 -0.225 0.141
H 1.752 2.209 -1.377
H -2.848 0.894 -1.234
C 1.749 0.626 0.692
H -0.017 -2.299 -0.716

Structure: C[Si](C)(C)[C@H]1C[C@H]1CN

26
C7H17NSi
H 1.357 3.032 0.060
C 0.459 -0.007 -2.393
C -1.319 -0.897 0.401
H 0.218 -1.703 2.384
H -0.443 0.429 -2.825
Si 0.855 0.732 -0.723
H -1.046 -1.592 -0.383
H 2.657 0.359 0.940
H -2.041 -0.768 2.389
N -0.563 -2.322 2.207
H 0.317 -1.087 -2.334
H -0.796 -2.763 3.086
C 1.116 2.574 -0.901
H 0.218 3.061 -1.285
H 3.258 0.093 -0.695
H -0.430 0.805 1.453
H -2.739 0.779 0.643
C -1.695 -1.549 1.699
H 1.279 0.179 -3.089
H -2.527 -2.237 1.543
H 1.935 2.794 -1.588
C -1.992 0.366 -0.020
C -0.548 0.408 0.447
H 2.262 -1.135 0.091
H -2.194 0.510 -1.071
C 2.402 -0.060 -0.035

Structure: C[Si](C)(C)[C@H]1C[C@@H]1CN

17
C5H4F3NO2S2
F -1.571 1.879 2.469
O 0.417 -2.303 0.666
S 1.887 2.138 -0.219
S -0.074 -1.489 -0.401
C -0.183 1.124 0.761
F -1.504 -0.247 2.127
H 0.306 3.186 1.337
C 0.532 2.291 0.782
C -1.460 0.935 1.524
H 0.483 -2.925 -2.089
N 1.570 0.593 -0.675
F -2.529 1.040 0.738
O -1.474 -1.425 -0.683
H 1.859 -1.848 -1.696
H 0.484 -1.233 -2.672
C 0.464 0.187 -0.093
C 0.791 -1.903 -1.876

Structure: CS(=O)(=O)c1nscc1C(F)(F)F